**Geometry and vibrations, computed (isolated molecules, Å, at the energy minimum)**

**COc1cccc([C@H](C)CO)n1, C9H13NO2**

25
COc1cccc([C@H](C)CO)n1 C9H13NO2
C 2.693 -1.607 0.522
O 2.902 -0.338 -0.092
C 1.803 0.385 -0.366
C 2.009 1.634 -0.967
C 0.893 2.380 -1.271
C -0.377 1.879 -0.973
C -0.480 0.640 -0.366
C -1.814 0.056 0.026
C -2.088 0.297 1.510
C -1.911 -1.431 -0.324
O -1.087 -2.250 0.481
N 0.612 -0.098 -0.066
H 2.112 -2.261 -0.125
H 2.181 -1.497 1.476
H 3.685 -2.017 0.674
H 3.013 1.967 -1.176
H 1.000 3.348 -1.740
H -1.268 2.442 -1.206
H -2.578 0.572 -0.561
H -3.059 -0.112 1.788
H -1.331 -0.190 2.120
H -2.083 1.363 1.735
H -1.676 -1.567 -1.385
H -2.935 -1.766 -0.162
H -0.216 -1.830 0.450

Harmonic vibrations (cm^-1): 28, 107, 118, 132, 162, 203, 225, 248, 261, 287, 337, 347, 466, 469, 526, 608, 620, 686, 693, 710, 758, 820, 872, 892, 945, 951, 1003, 1006, 1013, 1066, 1087, 1104, 1136, 1149, 1169, 1182, 1218, 1223, 1247, 1294, 1321, 1335, 1385, 1401, 1415, 1452, 1474, 1477, 1498, 1500, 1507, 1514, 1517, 1519, 1629, 1651, 2998, 3039, 3042, 3049, 3081, 3116, 3126, 3134, 3169, 3192, 3208, 3226, 3696
Zero-point energy: 133.0 kcal/mol
Entropy at 298.15 K (vibrations below 60 cm^-1 counted as 60): 441.6 J/(mol K)
Rotational constants (GHz): 1.252, 0.811, 0.550

**COc1cccc([C@H](C)S(=O)(=O)c2ccc(Cl)nc2)c1, C14H14ClNO3S**

34
COc1cccc([C@H](C)S(=O)(=O)c2ccc(Cl)nc2)c1 C14H14ClNO3S
C 3.405 0.883 0.079
O 3.029 -0.012 1.110
C 1.706 -0.107 1.392
C 1.351 -1.065 2.345
C 0.019 -1.241 2.678
C -0.977 -0.478 2.071
C -0.626 0.479 1.127
C -1.668 1.264 0.377
C -2.817 1.808 1.218
S -2.395 0.247 -0.929
O -3.117 -0.832 -0.318
O -3.043 1.131 -1.854
C -0.975 -0.436 -1.716
C -0.475 -1.671 -1.313
C 0.710 -2.108 -1.874
C 1.332 -1.268 -2.798
Cl 2.845 -1.764 -3.470
N 0.864 -0.103 -3.205
C -0.291 0.305 -2.668
C 0.720 0.671 0.794
H 3.151 1.912 0.338
H 4.482 0.791 -0.017
H 2.931 0.617 -0.868
H 2.132 -1.656 2.801
H -0.251 -1.986 3.413
H -2.015 -0.650 2.314
H -1.189 2.076 -0.172
H -3.368 1.000 1.694
H -3.507 2.376 0.597
H -2.413 2.459 1.989
H -1.003 -2.254 -0.571
H 1.159 -3.051 -1.605
H -0.681 1.255 -3.009
H 0.976 1.411 0.050

Harmonic vibrations (cm^-1): 17, 31, 51, 55, 78, 104, 139, 145, 161, 206, 219, 230, 241, 259, 271, 282, 296, 314, 340, 396, 415, 428, 456, 467, 488, 501, 544, 556, 611, 622, 633, 645, 706, 731, 746, 756, 796, 809, 851, 869, 904, 915, 968, 993, 999, 1004, 1013, 1034, 1068, 1080, 1096, 1118, 1122, 1139, 1156, 1181, 1182, 1192, 1198, 1220, 1252, 1271, 1293, 1304, 1324, 1347, 1364, 1376, 1388, 1413, 1468, 1483, 1490, 1498, 1506, 1512, 1516, 1534, 1602, 1616, 1643, 1649, 3020, 3057, 3068, 3090, 3140, 3147, 3163, 3190, 3193, 3199, 3208, 3209, 3215, 3229
Zero-point energy: 163.0 kcal/mol
Entropy at 298.15 K (vibrations below 60 cm^-1 counted as 60): 581.2 J/(mol K)
Rotational constants (GHz): 0.382, 0.267, 0.190

**COc1cccc(/C(CN)=C(\Cl)OB(O)c2nc[nH]c2SC)c1, C14H17BClN3O3S**

40
COc1cccc(/C(CN)=C(\Cl)OB(O)c2nc[nH]c2SC)c1 C14H17BClN3O3S
C 1.188 -0.811 -3.854
O 1.582 -2.145 -3.602
C 1.496 -2.574 -2.313
C 1.908 -3.887 -2.080
C 1.848 -4.406 -0.798
C 1.384 -3.630 0.263
C 0.988 -2.317 0.033
C 0.447 -1.487 1.133
C -0.879 -1.914 1.721
N -1.990 -1.780 0.779
C 1.004 -0.330 1.493
Cl 2.476 0.283 0.817
O 0.514 0.469 2.482
B -0.117 1.670 2.244
O -0.339 2.461 3.325
C -0.606 2.140 0.847
N -0.987 1.263 -0.162
C -1.342 2.013 -1.177
N -1.218 3.332 -0.892
C -0.754 3.439 0.397
S -0.421 4.997 1.105
C -1.848 5.169 2.204
C 1.032 -1.790 -1.263
H 1.793 -0.105 -3.281
H 0.134 -0.659 -3.611
H 1.344 -0.648 -4.915
H 2.264 -4.476 -2.912
H 2.169 -5.423 -0.620
H 1.346 -4.039 1.263
H -1.097 -1.325 2.608
H -0.816 -2.958 2.029
H -1.946 -0.852 0.368
H -1.859 -2.431 0.015
H 0.054 2.089 4.119
H -1.697 1.656 -2.129
H -1.409 4.112 -1.497
H -1.733 6.133 2.696
H -1.835 4.374 2.942
H -2.775 5.162 1.636
H 0.700 -0.774 -1.412

Harmonic vibrations (cm^-1): 14, 20, 26, 42, 55, 73, 85, 88, 94, 98, 112, 116, 143, 163, 172, 210, 216, 242, 266, 271, 278, 292, 317, 333, 358, 371, 424, 446, 452, 464, 501, 508, 548, 565, 569, 587, 593, 622, 652, 677, 688, 697, 722, 728, 747, 786, 805, 840, 884, 893, 904, 935, 948, 956, 983, 987, 989, 1003, 1012, 1037, 1075, 1090, 1102, 1115, 1125, 1176, 1182, 1183, 1192, 1209, 1210, 1214, 1265, 1305, 1324, 1330, 1346, 1352, 1356, 1368, 1390, 1405, 1452, 1460, 1473, 1487, 1496, 1497, 1504, 1515, 1520, 1529, 1549, 1636, 1648, 1683, 1715, 3017, 3055, 3059, 3084, 3120, 3149, 3154, 3170, 3181, 3195, 3209, 3212, 3254, 3466, 3553, 3655, 3842
Zero-point energy: 193.7 kcal/mol
Entropy at 298.15 K (vibrations below 60 cm^-1 counted as 60): 681.9 J/(mol K)
Rotational constants (GHz): 0.400, 0.134, 0.119